**Reaction energies, computed (gas phase, 298.15 K, ±0.03 eV)**

| reaction | reaction enthalpy (eV) | ΔG (eV) |
| --- | --- | --- |
| CS(=O)C1C2C=CC=CC21 + [H][H] (hydrogen) ⇌ CS(=O)C1CC=CC=CC1 | -1.110 | -0.763 |
| CS(=O)C1C2C=CC=CC21 + O (water) ⇌ CS(=O)C1C2C=CC(O)CC21 | -0.115 | 0.374 |